## Computed bond dissociation enthalpies (gas phase, 298.15 K, ±1.7 kJ/mol)

### COC(=O)COCC#N

bond  radicals formed          bond dissociation enthalpy (kJ/mol)
C-C   [CH2]OCC(=O)OC + [C]#N   482.2
C-O   C[O] + N#CCOC[C]=O       420.3
C-H   [CH2]OC(=O)COCC#N + [H]  418.4
C-H   COC(=O)[CH]OCC#N + [H]   379.2
C-O   [CH3] + N#CCOCC([O])=O   378.4
C-C   CO[C]=O + [CH2]OCC#N     376.6
C-H   COC(=O)CO[CH]C#N + [H]   369.0
C-O   [CH2]C(=O)OC + N#CC[O]   344.5
C-O   COC(=O)C[O] + [CH2]C#N   323.2

### NN=CC=O

bond  radicals formed   bond dissociation enthalpy (kJ/mol)
C-H   NN=[C]C=O + [H]   443.3
N-H   [NH]N=CC=O + [H]  387.9
C-H   NN=C[C]=O + [H]   382.6
C-C   [CH]=NN + [CH]=O  375.8
N-N   [NH2] + [N]=CC=O  284.4

### N=CC(N)=O

bond  radicals formed     bond dissociation enthalpy (kJ/mol)
N-H   [NH]C(=O)C=N + [H]  484.8
C-N   N=C[C]=O + [NH2]    433.5
C-H   N=[C]C(N)=O + [H]   420.1
N-H   [N]=CC(N)=O + [H]   383.5
C-C   [CH]=N + N[C]=O     363.6